## Calculated isomers (gas phase, 298.15 K)

### C10H16O3 (±0.2 kcal/mol)

isomer	enthalpy above the lowest of these (kcal/mol)
CC(C)[C@@H]1C[C@H](C(=O)O)CCC1=O	0.3
CC(C)[C@@H]1C[C@@H](C(=O)O)CCC1=O	0.0

### C12H25N3O (±0.3 kcal/mol)

isomer	enthalpy above the lowest of these (kcal/mol)
CC(C)(C)[C@@H]1NC[C@@H]2[C@@H](CC[C@@H]2N)[C@H]1NO	1.8
CC(C)(C)[C@@H]1NC[C@@H]2[C@H](CC[C@@H]2N)[C@H]1NO	1.3
CC(C)(C)[C@@H]1NC[C@@H]2[C@@H](CC[C@H]2N)[C@@H]1NO	0.5
CC(C)(C)[C@@H]1NC[C@@H]2[C@@H](CC[C@@H]2N)[C@@H]1NO	0.0

### C12H13FO3 (±0.3 kcal/mol)

isomer	enthalpy above the lowest of these (kcal/mol)
COc1ccc([C@@H](O)/C=C\C(=O)CF)cc1	1.1
COc1ccc([C@@H](O)/C=C/C(=O)CF)cc1	0.0

### C10H15NOSi (±0.6 kcal/mol)

isomer	enthalpy above the lowest of these (kcal/mol)
Cc1ccc(CN(C=O)C[SiH3])cc1	38.8
C=C(C)CO[SiH2]c1ccc(N)cc1	23.1
CC(=O)c1cccnc1[Si](C)(C)C	15.1
C[Si](C)(C)O/C=C\c1ccncc1	0.0

### C4H9ClO2S (±0.18 kcal/mol)

isomer	enthalpy above the lowest of these (kcal/mol)
C[S@@](=O)[C@@H](Cl)CCO	1.2
C[S@@](=O)[C@H](Cl)CCO	0.0

### C7H12O (±0.4 kcal/mol)

isomer	enthalpy above the lowest of these (kcal/mol)
C1CC([C@@H]2CCO2)C1	43.9
C1CO[C@@H](C2CC2)C1	28.4
C=CC[C@@H]1CCCO1	22.2
C=C(C)[C@@H]1CCCO1	19.9
C[C@@H]1CC[C@H](C=O)C1	3.5
formylcyclohexane (O=CC1CCCCC1)	0.0

### C8H13F3 (±0.2 kcal/mol)

isomer	enthalpy above the lowest of these (kcal/mol)
CC(C)C/C=C\CC(F)(F)F	1.2
CC(C)C/C=C/CC(F)(F)F	0.0

### C7H10O6S (±0.6 kcal/mol)

isomer	enthalpy above the lowest of these (kcal/mol)
COC(=O)C(=O)CCC(=O)S(C)(=O)=O	22.6
CS(=O)(=O)C(=O)CCC(=O)CC(=O)O	6.1
CC(=O)OC(=O)CCC(=O)S(C)(=O)=O	6.1
COC(=O)[C@@H]1C[C@@H](S(C)(=O)=O)C(=O)O1	3.3
COC(=O)[C@@H]1C[C@@H](S(C)(=O)=O)OC1=O	2.0
CC(=O)O[C@@H]1C[C@@H](S(C)(=O)=O)OC1=O	0.0